# Reaction energies, computed (gas phase, 298.15 K, machine-learned potential, ±0.8 kcal/mol)

| reaction | ΔH (kcal/mol) |
| --- | --- |
| C#CCC=Cc1cccc(Cc2ccccc2)c1 + hydrogen ([H][H]) = C=CCC=Cc1cccc(Cc2ccccc2)c1 | -40.2 |
| C#CCC=Cc1cccc(Cc2ccccc2)c1 + hydrogen ([H][H]) = C#CCCCc1cccc(Cc2ccccc2)c1 | -27.8 |
| C#CCC=Cc1cccc(Cc2ccccc2)c1 + nitric acid (O[N+](=O)[O-]) = C#CCC=Cc1cccc(Cc2cccc([N+](=O)[O-])c2)c1 + water (O) | -30.1 |
| C#CCC=Cc1cccc(Cc2ccccc2)c1 + bromine (BrBr) = C#CCC(Br)C(Br)c1cccc(Cc2ccccc2)c1 | -26.8 |
| C#CCC=Cc1cccc(Cc2ccccc2)c1 + methane (C) = propyne (C#CC) + CC=Cc1cccc(Cc2ccccc2)c1 | 1.4 |
| C#CCC=Cc1cccc(Cc2ccccc2)c1 + hydrogen chloride (Cl) = C#CCCC(Cl)c1cccc(Cc2ccccc2)c1 | -13.4 |
| C#CCC=Cc1cccc(Cc2ccccc2)c1 + hydrogen bromide (Br) = C#CCCC(Br)c1cccc(Cc2ccccc2)c1 | -16.1 |
| C#CCC=Cc1cccc(Cc2ccccc2)c1 + 1,3-butadiene (C=CC=C) = C#CCC1CC=CCC1c1cccc(Cc2ccccc2)c1 | -39.7 |
| C#CCC=Cc1cccc(NC(C)=O)c1 + hydrogen ([H][H]) = C=CCC=Cc1cccc(NC(C)=O)c1 | -40.1 |
| C#CCC=Cc1cccc(NC(C)=O)c1 + hydrogen chloride (Cl) = C#CCCC(Cl)c1cccc(NC(C)=O)c1 | -13.2 |
| C#CCC=Cc1cccc(NC(C)=O)c1 + chlorine (ClCl) = C#CCC=Cc1cc(NC(C)=O)ccc1Cl + hydrogen chloride (Cl) | -28.5 |
| C#CCC=Cc1cccc(NC(C)=O)c1 + hydrogen chloride (Cl) = C#CCC(Cl)Cc1cccc(NC(C)=O)c1 | -13.9 |
| C#CCC=Cc1cccc(NC(C)=O)c1 + chlorine (ClCl) = C#CCC=Cc1cc(Cl)cc(NC(C)=O)c1 + hydrogen chloride (Cl) | -29.4 |
| C#CCC=Cc1cccc(NC(C)=O)c1 + nitric acid (O[N+](=O)[O-]) = C#CCC=Cc1ccc([N+](=O)[O-])c(NC(C)=O)c1 + water (O) | -31.2 |
| C#CCC=Cc1cccc(NC(C)=O)c1 + water (O) = C#CCC=Cc1cccc(N)c1 + acetic acid (CC(=O)O) | 1.8 |
| C#CCC=Cc1cccc(NC(C)=O)c1 + water (O) = C#CCCC(O)c1cccc(NC(C)=O)c1 | -8.8 |
| C#CCC=Cc1cccc(S(C)(=O)=O)c1 + hydrogen ([H][H]) = C#CCCCc1cccc(S(C)(=O)=O)c1 | -27.8 |
| C#CCC=Cc1cccc(S(C)(=O)=O)c1 + bromine (BrBr) = C#CCC(Br)C(Br)c1cccc(S(C)(=O)=O)c1 | -25.5 |
| C#CCC=Cc1cccc(S(C)(=O)=O)c1 + hydrogen bromide (Br) = C#CCCC(Br)c1cccc(S(C)(=O)=O)c1 | -15.5 |
| C#CCC=Cc1cccc(S(C)(=O)=O)c1 + hydrogen ([H][H]) = C=CCC=Cc1cccc(S(C)(=O)=O)c1 | -40.2 |
| C#CCC=Cc1cccc(S(C)(=O)=O)c1 + 1,3-butadiene (C=CC=C) = C#CCC1CC=CCC1c1cccc(S(C)(=O)=O)c1 | -39.2 |
| C#CCC=Cc1cccc(S(C)(=O)=O)c1 + hydrogen chloride (Cl) = C#CCC(Cl)Cc1cccc(S(C)(=O)=O)c1 | -14.2 |
| C#CCC=Cc1cccc(S(C)(=O)=O)c1 + chlorine (ClCl) = C#CCC=Cc1cccc(S(=O)(=O)CCl)c1 + hydrogen chloride (Cl) | -23.2 |
| C#CCC=Cc1cccc(S(C)(=O)=O)c1 + hydrogen bromide (Br) = C#CCC(Br)Cc1cccc(S(C)(=O)=O)c1 | -16.0 |
| C#Cc1cccc(C=CCBr)c1 + nitric acid (O[N+](=O)[O-]) = C#Cc1cccc(C=CCBr)c1[N+](=O)[O-] + water (O) | -23.6 |
| C#Cc1cccc(C=CCBr)c1 + chlorine (ClCl) = C#Cc1ccc(Cl)c(C=CCBr)c1 + hydrogen chloride (Cl) | -28.6 |
| C#Cc1cccc(C=CCBr)c1 + hydrogen chloride (Cl) = C#Cc1cccc(C(Cl)CCBr)c1 | -12.8 |
| C#Cc1cccc(C=CCBr)c1 + hydrogen chloride (Cl) = C#Cc1cccc(CC(Cl)CBr)c1 | -13.1 |
| C#Cc1cccc(C=CCBr)c1 + water (O) = C#Cc1cccc(CC(O)CBr)c1 | -10.2 |
| C#Cc1cccc(C=CCBr)c1 + methane (C) = C#Cc1cccc(C=CC)c1 + bromomethane (CBr) | 3.6 |
| C#Cc1cccc(C=CCBr)c1 + bromine (BrBr) = C#Cc1cccc(C(Br)C(Br)CBr)c1 | -24.7 |
| C#Cc1cccc(C=CCBr)c1 + 1,3-butadiene (C=CC=C) = C#Cc1cccc(C2CC=CCC2CBr)c1 | -38.8 |